Tautomers, calculated (gas phase, 298.15 K, ±3 kJ/mol):

tautomer A: tautomer B | ΔH (A to B) (kJ/mol) | ΔG (A to B) (kJ/mol)
CS(=O)(=O)CC=Cc1cccc(O)c1: CS(=O)(=O)CC=CC1=CC=CC(=O)C1 | 65.5 | 62.9